# Electron affinities of radicals, calculated (isolated molecules, 298.15 K, ±2 kJ/mol)

radical: anion, electron affinity (kJ/mol)
CS[CH]C(=O)CC(=O)O: CS[CH-]C(=O)CC(=O)O, 276.0
CSCC(=O)[CH]C(=O)O: CSCC(=O)[CH-]C(=O)O, 323.8
CSCC(=O)CC([O])=O: CSCC(=O)CC(=O)[O-], 381.3